# Calculated geometry and vibrations of CC(=O)[C@]12C[C@@H]1CCCN2, C8H13NO (gas phase, Å, at the energy minimum)

23
CC(=O)[C@]12C[C@@H]1CCCN2 C8H13NO
C 1.23 0.75 2.04
C 1.23 0.84 0.53
O 2.29 0.93 -0.07
C -0.06 0.92 -0.25
C -1.17 1.55 0.60
C -1.25 0.11 0.19
C -0.87 -1.33 0.41
C -0.50 -1.71 -1.06
C 0.43 -0.72 -1.80
N 0.08 0.73 -1.67
H 0.36 0.25 2.44
H 2.14 0.23 2.34
H 1.27 1.76 2.45
H -0.87 1.89 1.58
H -1.90 2.18 0.11
H -1.93 0.12 -0.66
H -0.03 -1.46 1.08
H -1.69 -1.96 0.76
H -1.44 -1.79 -1.61
H -0.03 -2.69 -1.09
H 1.45 -0.88 -1.44
H 0.41 -0.97 -2.86
H 0.86 1.26 -2.02

Vibrational wavenumbers, cm⁻¹: 91, 137, 204, 228, 273, 331, 373, 392, 408, 461, 509, 524, 579, 638, 686, 771, 801, 828, 862, 893, 894, 967, 974, 988, 1030, 1050, 1062, 1079, 1084, 1148, 1154, 1184, 1209, 1227, 1288, 1298, 1334, 1363, 1368, 1388, 1399, 1468, 1476, 1485, 1492, 1499, 1509, 1519, 1527, 1732, 3029, 3038, 3050, 3054, 3085, 3094, 3102, 3118, 3129, 3154, 3161, 3246, 3495
Zero-point energy: 5.513 eV
Entropy at 298.15 K (vibrations below 60 cm^-1 counted as 60): 383.0 J/(mol K)
Rotational constants (GHz): 1.866, 1.345, 1.154